Calculated bond dissociation enthalpy by substituent (isolated molecules, 298.15 K, ±0.5 kcal/mol)

substituent	molecule	product	bond dissociation enthalpy (kcal/mol)
bromo	C=CCC(=O)CBr	C=CC[C]=O + [CH2]Br	81.1
acetamido	C=CCC(=O)CNC(C)=O	C=CC[C]=O + [CH2]NC(C)=O	78.7
trifluoromethyl	C=CCC(=O)CC(F)(F)F	C=CC[C]=O + [CH2]C(F)(F)F	83.1
hydroxy	C=CCC(=O)CO	C=CC[C]=O + [CH2]O	82.3
fluoro	C=CCC(=O)CF	C=CC[C]=O + [CH2]F	83.1

substituent	molecule	product	bond dissociation enthalpy (kcal/mol)
mercapto	NN1CCN(S)CC1	NN1[CH]CN(S)CC1 + [H]	93.9
isopropyl	CC(C)N1CCN(N)CC1	CC(C)N1C[CH]N(N)CC1 + [H]	94.0
H	NN1CCNCC1	NN1[CH]CNCC1 + [H]	93.6
fluoro	NN1CCN(F)CC1	NN1[CH]CN(F)CC1 + [H]	94.1
chloro	NN1CCN(Cl)CC1	NN1[CH]CN(Cl)CC1 + [H]	94.0

substituent	molecule	product	bond dissociation enthalpy (kcal/mol)
methoxycarbonyl	COC(=O)c1ccc2cc[nH]c2c1	COC(=O)c1ccc2c(c1)[N]C=C2 + [H]	93.6
H	c1ccc2[nH]ccc2c1 (indole)	C1=Cc2ccccc2[N]1 + [H]	92.3
mercapto	Sc1ccc2cc[nH]c2c1	Sc1ccc2c(c1)[N]C=C2 + [H]	90.7
hydroxymethyl	OCc1ccc2cc[nH]c2c1	OCc1ccc2c(c1)[N]C=C2 + [H]	92.2
acetamido	CC(=O)Nc1ccc2cc[nH]c2c1	CC(=O)Nc1ccc2c(c1)[N]C=C2 + [H]	91.2